## Electron affinities of radicals (computed, gas phase, 298.15 K, from a machine-learned potential, ±0.02 eV)

radical	anion	electron affinity (eV)
[CH2]C(=O)OCC(C)(C)C=C	C=CC(C)(C)COC([CH2-])=O	1.907
C=CC(C)(C)C[S]	C=CC(C)(C)C[S-]	2.143